# Conformers, calculated (isolated molecules, atoms numbered as in the SMILES, hydrogens last, ±0.1 kcal/mol)

## FC(F)(F)C/C=C/c1cccc(C(F)(F)F)c1

conformer: shape | relative energy (kcal/mol)
1: F1-C2-C5-C6 179°; C2-C5-C6-C7 119°; C6-C7-C8-C9 14°; C11-C12-C13-F14 153° | 0.00
2: F1-C2-C5-C6 61°; C2-C5-C6-C7 -119°; C6-C7-C8-C9 -169°; C11-C12-C13-F14 158° | 0.02
3: F1-C2-C5-C6 -178°; C2-C5-C6-C7 -120°; C6-C7-C8-C9 10°; C11-C12-C13-F14 34° | 0.04
4: F1-C2-C5-C6 -178°; C2-C5-C6-C7 -118°; C6-C7-C8-C9 -165°; C11-C12-C13-F14 -146° | 0.06
5: F1-C2-C5-C6 -61°; C2-C5-C6-C7 0°; C6-C7-C8-C9 -165°; C11-C12-C13-F14 -83° | 1.54

## CC#CC(=O)CCC(=O)c1cccs1

1: C3-C4-C6-C7 -173°; C4-C6-C7-C8 71°; C6-C7-C8-O9 12°; C7-C8-C10-C11 3° | 0.00
2: C3-C4-C6-C7 174°; C4-C6-C7-C8 -70°; C6-C7-C8-O9 -15°; C7-C8-C10-C11 -3° | 0.00
3: C3-C4-C6-C7 169°; C4-C6-C7-C8 -69°; C6-C7-C8-O9 -9°; C7-C8-C10-C11 -1° | 0.01
4: C3-C4-C6-C7 180°; C4-C6-C7-C8 180°; C6-C7-C8-O9 0°; C7-C8-C10-C11 0° | 0.25
5: C3-C4-C6-C7 -178°; C4-C6-C7-C8 -180°; C6-C7-C8-O9 1°; C7-C8-C10-C11 180° | 1.16

## CC(=O)Nc1cc(CCOC(F)(F)F)ncc1C#N

1: C1-C2-N4-C5 178°; C2-N4-C5-C6 -4°; C6-C7-C8-C9 -118°; C7-C8-C9-O10 66°; C8-C9-O10-C11 -169° | 0.00
2: C1-C2-N4-C5 -179°; C2-N4-C5-C6 -2°; C6-C7-C8-C9 -118°; C7-C8-C9-O10 60°; C8-C9-O10-C11 99° | 0.77
3: C1-C2-N4-C5 -178°; C2-N4-C5-C6 0°; C6-C7-C8-C9 -115°; C7-C8-C9-O10 -177°; C8-C9-O10-C11 -177° | 0.78
4: C1-C2-N4-C5 178°; C2-N4-C5-C6 -3°; C6-C7-C8-C9 113°; C7-C8-C9-O10 -178°; C8-C9-O10-C11 -104° | 1.44

## C#CCc1cccc(P(C)(C)=O)c1

1: C2-C3-C4-C5 2°; C7-C8-P9-C10 -54° | 0.00
2: C2-C3-C4-C5 -14°; C7-C8-P9-C10 126° | 0.54
3: C2-C3-C4-C5 -83°; C7-C8-P9-C10 57° | 0.79
4: C2-C3-C4-C5 -98°; C7-C8-P9-C10 -126° | 0.80
5: C2-C3-C4-C5 83°; C7-C8-P9-C10 127° | 0.84

## CP(C)NC(=O)[C@]1(Cl)C[C@H]2C[C@@H]2[C@@H]([N+](=O)[O-])C1

1: C1-P2-N4-C5 51°; P2-N4-C5-O6 1°; N4-C5-C7-Cl8 -5°; C12-C13-N14-O15 169° | 0.00
2: C1-P2-N4-C5 -180°; P2-N4-C5-O6 -4°; N4-C5-C7-Cl8 1°; C12-C13-N14-O15 167° | 1.43
3: C1-P2-N4-C5 -132°; P2-N4-C5-O6 2°; N4-C5-C7-Cl8 -5°; C12-C13-N14-O15 -13° | 2.29

## CP(C)NC(=O)[C@]1(Cl)C[C@@H]2C[C@H]2[C@H]([N+](=O)[O-])C1

1: C1-P2-N4-C5 52°; P2-N4-C5-O6 -1°; N4-C5-C7-Cl8 43°; C12-C13-N14-O15 -163° | 0.00
2: C1-P2-N4-C5 -147°; P2-N4-C5-O6 178°; N4-C5-C7-Cl8 -53°; C12-C13-N14-O15 124°; C5 on C7 equatorial; Cl8 on C7 axial; C11 on C10 equatorial; C11 on C12 equatorial; N14 on C13 equatorial | 1.12
3: C1-P2-N4-C5 -179°; P2-N4-C5-O6 -5°; N4-C5-C7-Cl8 -39°; C12-C13-N14-O15 -82° | 1.30
4: C1-P2-N4-C5 -137°; P2-N4-C5-O6 7°; N4-C5-C7-Cl8 -44°; C12-C13-N14-O15 -80° | 1.67